Reaction thermochemistry (computed, isolated molecules, 298.15 K, ±0.02 eV)

| reaction | reaction enthalpy (eV) |
| --- | --- |
| C=C(C)C1=CC1 + O -> CC(C)(O)C1=CC1 | -0.361 |
| C=C(C)C1=CC1 + Cl -> C=C(C)C1(Cl)CC1 | -1.467 |
| C=C(C)C1=CC1CO + C=CC=C -> CC1(C2=CC2CO)CC=CCC1 | -1.614 |
| C=C(C)C1=CC1CO + Br -> CC(C)(Br)C1=CC1CO | -0.704 |
| C=C(C)C1=CC1F + C=C -> CC1=C2C(F)C2CCC1 | -1.505 |
| C=C(C)C1=CC1F + [H][H] -> C=C(C)C1CC1F | -1.796 |
| C=C(C)C1C=C1C(F)F + O -> CC(CO)C1C=C1C(F)F | -0.295 |
| C=C(C)C1C=C1C(F)F + C -> C=CC1C=C1C(F)F + CC | 0.242 |
| C=C(C)C1C=C1CN + [H][H] -> CC(C)C1C=C1CN | -1.184 |
| C=C(C)C1C=C1CN + C=CC=C -> CC1(C2C=C2CN)CC=CCC1 | -1.667 |
| C=CC1=CC1C=C + Br -> C=CC1CC1(Br)C=C | -1.467 |
| C=CC1=CC1C=C + O -> C=CC1=CC1C(C)O | -0.472 |
| C=CC1C=C1 + O -> C=CC1CC1O | -1.419 |
| C=CC1C=C1 + O -> OCCC1C=C1 | -0.286 |